# Enthalpies of homolysis, computed (isolated molecules, 298.15 K, some bonds left out, ±0.02 eV)

## COC(=O)CC=CNC(C)=O

| bond | radicals formed | enthalpy of homolysis (eV) |
| --- | --- | --- |
| C-O | C[O] + CC(=O)NC=CC[C]=O | 4.418 |
| C-C | CO[C]=O + [CH2]C=CNC(C)=O | 3.426 |
| C-C | [CH2]C(=O)OC + [CH]=CNC(C)=O | 4.364 |
| C-N | [CH]=CCC(=O)OC + CC([NH])=O | 4.901 |
| C-N | COC(=O)CC=C[NH] + C[C]=O | 3.613 |
| C-C | COC(=O)CC=CN[C]=O + [CH3] | 3.893 |
| C-H | [CH2]OC(=O)CC=CNC(C)=O + [H] | 4.333 |
| C-H | COC(=O)[CH]C=CNC(C)=O + [H] | 3.351 |
| C-H | COC(=O)C[C]=CNC(C)=O + [H] | 4.864 |
| C-H | COC(=O)CC=[C]NC(C)=O + [H] | 4.859 |
| N-H | COC(=O)CC=C[N]C(C)=O + [H] | 4.154 |
| C-H | [CH2]C(=O)NC=CCC(=O)OC + [H] | 4.243 |

## COC(=O)CC=CO

| bond | radicals formed | enthalpy of homolysis (eV) |
| --- | --- | --- |
| C-O | C[O] + O=[C]CC=CO | 4.372 |
| C-C | CO[C]=O + [CH2]C=CO | 3.412 |
| C-C | [CH2]C(=O)OC + [CH]=CO | 4.314 |
| C-O | [CH]=CCC(=O)OC + [OH] | 4.816 |
| C-H | [CH2]OC(=O)CC=CO + [H] | 4.335 |
| C-H | COC(=O)[CH]C=CO + [H] | 3.212 |
| C-H | COC(=O)C[C]=CO + [H] | 4.782 |
| C-H | COC(=O)CC=[C]O + [H] | 4.686 |
| O-H | COC(=O)CC=C[O] + [H] | 3.629 |

## COC(=O)CC=CO[N+](=O)[O-]

| bond | radicals formed | enthalpy of homolysis (eV) |
| --- | --- | --- |
| C-O | [CH3] + [O]C(=O)CC=CO[N+](=O)[O-] | 3.855 |
| C-O | C[O] + O=[C]CC=CO[N+](=O)[O-] | 4.377 |
| C-C | CO[C]=O + [CH2]C=CO[N+](=O)[O-] | 3.376 |
| C-C | [CH2]C(=O)OC + [CH]=CO[N+](=O)[O-] | 4.353 |
| C-O | [CH]=CCC(=O)OC + [O][N+](=O)[O-] | 4.044 |
| C-H | [CH2]OC(=O)CC=CO[N+](=O)[O-] + [H] | 4.327 |
| C-H | COC(=O)[CH]C=CO[N+](=O)[O-] + [H] | 3.514 |
| C-H | COC(=O)C[C]=CO[N+](=O)[O-] + [H] | 4.871 |
| C-H | COC(=O)CC=[C]O[N+](=O)[O-] + [H] | 4.826 |
| N-O | COC(=O)CC=C[O] + O=[N+][O-] | 0.579 |